# Bond strengths (calculated, gas phase, 298.15 K, from a machine-learned potential, ±2 kJ/mol)

## BrCSCBr

| bond | radicals formed | bond dissociation enthalpy (kJ/mol) |
| --- | --- | --- |
| C-Br | [Br] + [CH2]SCBr | 266 |
| C-S | [CH2]Br + [S]CBr | 312 |
| C-H | Br[CH]SCBr + [H] | 396 |

## CN(C)C=CC(O)CC(=O)O

| bond | radicals formed | bond dissociation enthalpy (kJ/mol) |
| --- | --- | --- |
| C-N | [CH3] + C[N]C=CC(O)CC(=O)O | 283 |
| C-C | CN(C)C=C[CH]O + [CH2]C(=O)O | 285 |
| C-H | CN(C)C=C[C](O)CC(=O)O + [H] | 335 |
| C-O | CN(C)C=C[CH]CC(=O)O + [OH] | 342 |
| C-H | [CH2]N(C)C=CC(O)CC(=O)O + [H] | 381 |
| C-C | [CH2]C(O)C=CN(C)C + O=[C]O | 398 |
| C-H | CN(C)C=CC(O)[CH]C(=O)O + [H] | 401 |
| C-N | C[N]C + [CH]=CC(O)CC(=O)O | 402 |
| C-C | [CH]=CN(C)C + O=C(O)C[CH]O | 411 |
| O-H | CN(C)C=CC([O])CC(=O)O + [H] | 431 |
| C-H | CN(C)[C]=CC(O)CC(=O)O + [H] | 444 |
| O-H | CN(C)C=CC(O)CC([O])=O + [H] | 459 |
| C-O | CN(C)C=CC(O)C[C]=O + [OH] | 460 |
| C-H | CN(C)C=[C]C(O)CC(=O)O + [H] | 467 |

## CC(=O)OC1=NOCC1

| bond | radicals formed | bond dissociation enthalpy (kJ/mol) |
| --- | --- | --- |
| C-O | C[C]=O + [O]C1=NOCC1 | 271 |
| C-H | CC(=O)OC1=NOC[CH]1 + [H] | 351 |
| C-H | CC(=O)OC1=NO[CH]C1 + [H] | 393 |
| C-C | [CH3] + O=[C]OC1=NOCC1 | 398 |
| C-H | [CH2]C(=O)OC1=NOCC1 + [H] | 412 |
| C-O | CC([O])=O + [C]1=NOCC1 | 420 |

## CC(C)C1OC1c1ccc(F)cc1

| bond | radicals formed | bond dissociation enthalpy (kJ/mol) |
| --- | --- | --- |
| C-C | [CH3] + C[CH]C1OC1c1ccc(F)cc1 | 360 |
| C-H | C[C](C)C1OC1c1ccc(F)cc1 + [H] | 395 |
| C-C | C[CH]C + Fc1ccc(C2[CH]O2)cc1 | 399 |
| C-H | CC(C)C1O[C]1c1ccc(F)cc1 + [H] | 406 |
| C-H | CC(C)[C]1OC1c1ccc(F)cc1 + [H] | 430 |
| C-H | [CH2]C(C)C1OC1c1ccc(F)cc1 + [H] | 432 |
| C-C | CC(C)C1[CH]O1 + Fc1cc[c]cc1 | 463 |
| C-H | CC(C)C1OC1c1[c]cc(F)cc1 + [H] | 473 |
| C-H | CC(C)C1OC1c1c[c]c(F)cc1 + [H] | 482 |
| C-F | CC(C)C1OC1c1cc[c]cc1 + [F] | 530 |